Bond dissociation enthalpy by substituent, computed (gas phase, 298.15 K, from a machine-learned potential, ±0.6 kcal/mol)

| substituent | molecule | product | bond dissociation enthalpy (kcal/mol) |
| --- | --- | --- | --- |
| vinyl | C=CCNC(=O)c1cccc(C(C)=O)c1 | C=C[CH]NC(=O)c1cccc(C(C)=O)c1 + [H] | 79.4 |
| formyl | CC(=O)c1cccc(C(=O)NCC=O)c1 | CC(=O)c1cccc(C(=O)N[CH]C=O)c1 + [H] | 80.0 |
| acetyl | CC(=O)CNC(=O)c1cccc(C(C)=O)c1 | CC(=O)[CH]NC(=O)c1cccc(C(C)=O)c1 + [H] | 81.5 |
| ethynyl | C#CCNC(=O)c1cccc(C(C)=O)c1 | C#C[CH]NC(=O)c1cccc(C(C)=O)c1 + [H] | 82.0 |
| carboxy | CC(=O)c1cccc(C(=O)NCC(=O)O)c1 | CC(=O)c1cccc(C(=O)N[CH]C(=O)O)c1 + [H] | 83.8 |
| methoxycarbonyl | COC(=O)CNC(=O)c1cccc(C(C)=O)c1 | COC(=O)[CH]NC(=O)c1cccc(C(C)=O)c1 + [H] | 84.2 |
| carbamoyl | CC(=O)c1cccc(C(=O)NCC(N)=O)c1 | CC(=O)c1cccc(C(=O)N[CH]C(N)=O)c1 + [H] | 84.5 |
| cyano | CC(=O)c1cccc(C(=O)NCC#N)c1 | CC(=O)c1cccc(C(=O)N[CH]C#N)c1 + [H] | 84.5 |
| nitro | CC(=O)c1cccc(C(=O)NC[N+](=O)[O-])c1 | CC(=O)c1cccc(C(=O)N[CH][N+](=O)[O-])c1 + [H] | 88.1 |
| acetamido | CC(=O)NCNC(=O)c1cccc(C(C)=O)c1 | CC(=O)N[CH]NC(=O)c1cccc(C(C)=O)c1 + [H] | 90.7 |
| methylthio | CSCNC(=O)c1cccc(C(C)=O)c1 | CS[CH]NC(=O)c1cccc(C(C)=O)c1 + [H] | 91.2 |
| cyclopropyl | CC(=O)c1cccc(C(=O)NCC2CC2)c1 | CC(=O)c1cccc(C(=O)N[CH]C2CC2)c1 + [H] | 91.6 |
| hydroxy | CC(=O)c1cccc(C(=O)NCO)c1 | CC(=O)c1cccc(C(=O)N[CH]O)c1 + [H] | 91.7 |
| aminomethyl | CC(=O)c1cccc(C(=O)NCCN)c1 | CC(=O)c1cccc(C(=O)N[CH]CN)c1 + [H] | 91.7 |
| dimethylamino | CC(=O)c1cccc(C(=O)NCN(C)C)c1 | CC(=O)c1cccc(C(=O)N[CH]N(C)C)c1 + [H] | 91.8 |
| mercapto | CC(=O)c1cccc(C(=O)NCS)c1 | CC(=O)c1cccc(C(=O)N[CH]S)c1 + [H] | 92.1 |
| methyl | CCNC(=O)c1cccc(C(C)=O)c1 | C[CH]NC(=O)c1cccc(C(C)=O)c1 + [H] | 92.3 |
| methylsulfonyl | CC(=O)c1cccc(C(=O)NCS(C)(=O)=O)c1 | CC(=O)c1cccc(C(=O)N[CH]S(C)(=O)=O)c1 + [H] | 92.8 |
| ethyl | CCCNC(=O)c1cccc(C(C)=O)c1 | CC[CH]NC(=O)c1cccc(C(C)=O)c1 + [H] | 92.9 |
| amino | CC(=O)c1cccc(C(=O)NCN)c1 | CC(=O)c1cccc(C(=O)N[CH]N)c1 + [H] | 92.9 |
| hydroxymethyl | CC(=O)c1cccc(C(=O)NCCO)c1 | CC(=O)c1cccc(C(=O)N[CH]CO)c1 + [H] | 93.2 |
| isopropyl | CC(=O)c1cccc(C(=O)NCC(C)C)c1 | CC(=O)c1cccc(C(=O)N[CH]C(C)C)c1 + [H] | 93.2 |
| H | CNC(=O)c1cccc(C(C)=O)c1 | [CH2]NC(=O)c1cccc(C(C)=O)c1 + [H] | 93.3 |
| tert-butyl | CC(=O)c1cccc(C(=O)NCC(C)(C)C)c1 | CC(=O)c1cccc(C(=O)N[CH]C(C)(C)C)c1 + [H] | 93.8 |
| methoxy | COCNC(=O)c1cccc(C(C)=O)c1 | CO[CH]NC(=O)c1cccc(C(C)=O)c1 + [H] | 94.1 |
| trifluoromethyl | CC(=O)c1cccc(C(=O)NCC(F)(F)F)c1 | CC(=O)c1cccc(C(=O)N[CH]C(F)(F)F)c1 + [H] | 94.4 |
| chloro | CC(=O)c1cccc(C(=O)NCCl)c1 | CC(=O)c1cccc(C(=O)N[CH]Cl)c1 + [H] | 94.6 |
| bromo | CC(=O)c1cccc(C(=O)NCBr)c1 | CC(=O)c1cccc(C(=O)N[CH]Br)c1 + [H] | 95.7 |
| acetoxy | CC(=O)OCNC(=O)c1cccc(C(C)=O)c1 | CC(=O)O[CH]NC(=O)c1cccc(C(C)=O)c1 + [H] | 98.0 |
| fluoro | CC(=O)c1cccc(C(=O)NCF)c1 | CC(=O)c1cccc(C(=O)N[CH]F)c1 + [H] | 98.5 |

| substituent | molecule | product | bond dissociation enthalpy (kcal/mol) |
| --- | --- | --- | --- |
| trimethylsilyl | C#CCC(=O)OC(=O)C[Si](C)(C)C | C#C[CH2] + C[Si](C)(C)CC(=O)O[C]=O | 75.8 |
| carboxymethyl | C#CCC(=O)OC(=O)CCC(=O)O | C#C[CH2] + O=[C]OC(=O)CCC(=O)O | 76.6 |
| H | C#CCC(=O)OC(C)=O | C#C[CH2] + CC(=O)O[C]=O | 76.8 |
| carbamoyl | C#CCC(=O)OC(=O)CC(N)=O | C#C[CH2] + NC(=O)CC(=O)O[C]=O | 76.9 |
| tert-butyl | C#CCC(=O)OC(=O)CC(C)(C)C | C#C[CH2] + CC(C)(C)CC(=O)O[C]=O | 77.0 |
| ethynyl | C#CCC(=O)OC(=O)CC#C | C#C[CH2] + C#CCC(=O)O[C]=O | 77.4 |